Calculated geometry and vibrations (isolated molecules, Å, at the energy minimum)

**CC(C)(CC(F)(F)F)c1n[nH]cc1CCCc1ccccn1, C16H20F3N3**

42
CC(C)(CC(F)(F)F)c1n[nH]cc1CCCc1ccccn1 C16H20F3N3
C -2.6411 -0.2427 -1.2604
H -1.9388 -1.0658 -1.1614
C 1.0115 -1.3143 2.7738
C -3.2320 2.1080 -0.7241
H -3.5770 -0.5423 -0.7910
H -3.5107 2.2738 -1.7635
H 0.1800 -0.9534 -0.5667
F -2.4094 -1.2680 1.4482
N -0.8426 2.8002 -1.8255
H 2.5354 0.7521 -0.1236
C -1.6618 0.8931 0.8303
F -3.8164 0.3396 1.7078
C 2.8839 -2.7791 2.6180
H 0.6138 3.7790 -2.8381
C 2.1243 -0.8897 -1.4672
H 2.0205 1.6743 -2.8657
C -2.1208 1.0596 -0.6382
C 2.8214 -0.2937 -0.2368
C 0.2732 0.8183 -1.7515
H -2.9054 3.0617 -0.3149
H 0.1074 -0.9761 3.2639
C 2.4697 -1.0307 1.0236
C -2.5103 0.0401 1.7335
H 2.2929 -1.9688 -1.4802
F -2.1132 0.1779 3.0126
H 3.9017 -0.3350 -0.3824
C 0.6208 -0.6225 -1.5070
C 3.2544 -2.0953 1.4702
H -2.8312 -0.0781 -2.3208
H 3.4798 -3.6036 2.9832
C 1.0456 1.7462 -2.4164
H -0.6608 0.4625 0.8894
H 1.4054 -2.8789 4.1883
H 0.1750 -1.2410 -2.2900
N 1.3601 -0.6464 1.6688
H 2.5926 -0.4957 -2.3717
C -0.9063 1.5391 -1.4040
H -4.1083 1.7677 -0.1770
H 4.1436 -2.3736 0.9212
H -1.6090 1.8798 1.2911
C 1.7354 -2.3804 3.2890
N 0.3467 2.9018 -2.4346

Vibrational wavenumbers, cm⁻¹: 23, 25, 35, 51, 65, 79, 99, 109, 133, 180, 188, 207, 239, 258, 276, 290, 303, 307, 328, 341, 356, 377, 403, 412, 425, 460, 487, 513, 537, 543, 562, 583, 616, 636, 657, 672, 721, 748, 761, 782, 796, 807, 824, 862, 883, 890, 905, 913, 952, 963, 986, 994, 1006, 1009, 1014, 1034, 1041, 1071, 1078, 1088, 1095, 1117, 1123, 1148, 1161, 1176, 1192, 1199, 1236, 1245, 1257, 1266, 1274, 1293, 1303, 1325, 1346, 1348, 1364, 1382, 1383, 1398, 1410, 1416, 1436, 1470, 1476, 1485, 1490, 1494, 1496, 1499, 1500, 1510, 1517, 1518, 1526, 1604, 1619, 1642, 3028, 3036, 3047, 3049, 3054, 3059, 3072, 3094, 3103, 3111, 3119, 3131, 3143, 3149, 3180, 3184, 3198, 3214, 3260, 3692
Zero-point energy: 906.5 kJ/mol
Entropy at 298.15 K (vibrations below 60 cm^-1 counted as 60): 613.9 J/(mol K)
Rotational constants (GHz): 0.337, 0.247, 0.159

**CO[C@@H](C)CCc1ccccc1, C11H16O**

28
CO[C@@H](C)CCc1ccccc1 C11H16O
O 1.1247 1.8621 -0.2383
H 1.7419 1.1654 1.6097
H 0.9529 0.0594 -2.0456
C -1.2359 -3.0873 0.4007
H -1.8660 0.7863 -1.1325
H -0.3139 0.8102 0.7754
C 1.8691 2.0269 0.9463
C -0.8127 1.0260 -1.2974
C -1.2188 -2.0864 -0.5638
C -0.0952 -3.3509 1.1525
C 1.0588 -2.6084 0.9303
H -0.1055 -4.1306 1.9007
H -0.6248 3.2094 1.3868
C -0.2492 1.5818 -0.0031
C 1.0694 -1.6061 -0.0354
C -1.0097 2.8174 0.4470
H 2.9144 2.1053 0.6596
H -2.1089 -1.8893 -1.1487
H -2.1364 -3.6632 0.5628
H 1.9519 -2.8115 1.5050
H -0.9366 3.5972 -0.3108
H -0.7725 1.8083 -2.0590
C -0.0724 -0.2150 -1.8026
H -0.5486 -0.5564 -2.7236
H 1.5862 2.9322 1.4887
C -0.0676 -1.3313 -0.7941
H 1.9669 -1.0253 -0.2061
H -2.0616 2.5737 0.5956

Vibrational wavenumbers, cm⁻¹: 28, 44, 68, 85, 154, 179, 205, 237, 292, 306, 358, 408, 412, 480, 496, 510, 592, 629, 711, 752, 772, 803, 860, 885, 909, 933, 971, 987, 1003, 1016, 1023, 1050, 1072, 1112, 1121, 1132, 1171, 1183, 1185, 1190, 1197, 1234, 1240, 1279, 1329, 1344, 1358, 1374, 1391, 1410, 1418, 1474, 1479, 1486, 1494, 1497, 1502, 1512, 1520, 1533, 1632, 1653, 2986, 2998, 3031, 3040, 3049, 3060, 3078, 3109, 3118, 3124, 3132, 3164, 3172, 3184, 3192, 3206
Zero-point energy: 647.9 kJ/mol
Entropy at 298.15 K (vibrations below 60 cm^-1 counted as 60): 458.3 J/(mol K)
Rotational constants (GHz): 1.562, 0.581, 0.511

**CC[P@@](c1nnncc1NNC=O)[C@@H](/C=N/c1nnno1)NC, C10H15N10O2P**

38
CC[P@@](c1nnncc1NNC=O)[C@@H](/C=N/c1nnno1)NC C10H15N10O2P
H -2.4771 0.6046 -1.1930
C -0.7128 -3.0581 -0.5915
O -2.6310 -0.2579 -3.5238
H 1.7452 -3.3728 1.3734
H -1.1388 -4.0158 -0.9154
C -1.4855 -0.7310 -3.0510
C 1.4031 2.7704 0.9833
H 3.3904 2.3067 1.6979
H -2.3902 2.4192 1.7846
H 0.8594 -1.0045 -1.3180
H 2.9697 4.0121 1.7984
O -1.3410 -2.2178 0.0194
N -2.1701 -2.1464 -4.4500
N 1.9202 0.2604 2.2336
H -2.8491 0.8771 2.5024
H 0.8870 3.6065 0.5033
N 0.6018 -2.9446 -0.9180
N 1.2696 -1.7385 -0.7452
C 2.8741 3.1159 1.1870
H 3.3706 3.3015 0.2347
C -2.5256 1.3569 1.5820
N -3.0427 -1.2529 -4.4623
C -0.7138 1.2955 -0.0713
H 0.9122 2.5551 1.9321
C -1.3856 0.6005 -1.2133
H -3.3279 1.2498 0.8421
N 2.2210 -0.6745 3.1178
H 0.9959 -3.5718 -1.5978
P 1.1695 1.3508 -0.1573
N -0.7460 -0.0511 -2.1111
C 1.5610 -0.0445 0.9814
N 2.1344 -1.9545 2.7980
C 1.5239 -1.3789 0.5691
C 1.7955 -2.3100 1.5629
H -0.9882 2.3550 -0.1370
N -1.2478 0.7855 1.1815
H -1.2862 -0.2275 1.1525
N -1.1453 -1.8704 -3.5812

Vibrational wavenumbers, cm⁻¹: 29, 43, 48, 60, 64, 69, 75, 83, 98, 113, 128, 133, 144, 157, 160, 189, 198, 229, 240, 269, 282, 304, 316, 340, 364, 388, 410, 444, 462, 479, 493, 524, 561, 587, 645, 675, 682, 689, 713, 722, 753, 769, 789, 797, 800, 853, 873, 901, 934, 969, 982, 990, 998, 1002, 1023, 1025, 1043, 1053, 1067, 1080, 1103, 1116, 1135, 1141, 1159, 1176, 1222, 1252, 1275, 1284, 1292, 1310, 1364, 1368, 1390, 1399, 1410, 1413, 1422, 1454, 1460, 1493, 1502, 1503, 1507, 1518, 1522, 1532, 1575, 1581, 1612, 1685, 1756, 2981, 3014, 3030, 3032, 3043, 3076, 3082, 3100, 3116, 3133, 3138, 3199, 3422, 3511, 3633
Zero-point energy: 746.2 kJ/mol
Entropy at 298.15 K (vibrations below 60 cm^-1 counted as 60): 672.6 J/(mol K)
Rotational constants (GHz): 0.391, 0.184, 0.154

**CC[P@@](c1nnncc1NNC=O)[C@H](/C=N/c1nnno1)NC, C10H15N10O2P**

38
CC[P@@](c1nnncc1NNC=O)[C@H](/C=N/c1nnno1)NC C10H15N10O2P
H 1.0943 -0.0086 -3.2328
H -0.6636 -2.8554 3.1399
N -1.3624 1.9329 0.9746
H 0.4784 -1.4807 4.5783
H 0.6227 3.6452 -2.2069
H 1.0158 1.5003 -1.1674
O -1.9810 2.5781 3.1286
C 0.0709 -0.3774 -3.1875
N -2.3962 1.8651 4.2960
H -0.5843 0.3498 -3.6664
H 0.3802 0.8304 1.1837
N 2.0871 -1.3223 -1.3599
H 0.2174 -1.6790 -4.9007
H -1.0574 -2.1403 -3.7743
H 0.6361 -2.4623 -3.3833
C -1.7145 1.6224 2.2594
N -2.3528 0.6492 4.0141
N -0.0866 -2.1435 2.7273
H 2.1178 -3.0689 1.9365
C 2.0495 -2.5509 0.9912
H -0.2453 4.0319 -0.7092
H -1.7957 2.2359 -1.3605
C 0.8791 -1.9056 0.5968
C -0.3498 3.6191 -1.7177
H -0.9526 -1.1964 1.1954
N -1.9345 0.4236 2.7293
C 0.9467 -1.2861 -0.6556
O 1.0729 -0.2217 3.0910
C 0.5187 -1.2103 3.5153
P -0.4865 -0.4235 -1.4426
C -0.2949 1.3833 0.5250
N -0.2660 -1.9204 1.3732
N 3.1616 -1.9493 -0.9263
C -0.0432 -1.7481 -3.8459
C -0.0432 1.3568 -0.9420
N 3.1440 -2.5725 0.2427
N -0.8539 2.2473 -1.7355
H -1.0289 4.2519 -2.2838

Vibrational wavenumbers, cm⁻¹: 28, 38, 44, 59, 68, 74, 81, 87, 100, 114, 121, 126, 150, 160, 182, 191, 220, 231, 253, 260, 284, 294, 303, 327, 356, 387, 401, 423, 457, 477, 493, 513, 575, 602, 609, 681, 682, 695, 711, 745, 748, 761, 769, 797, 810, 861, 876, 882, 936, 950, 984, 996, 1003, 1010, 1024, 1025, 1043, 1046, 1051, 1076, 1107, 1119, 1124, 1136, 1157, 1166, 1219, 1233, 1263, 1286, 1291, 1351, 1367, 1368, 1396, 1409, 1415, 1416, 1435, 1457, 1459, 1460, 1502, 1503, 1508, 1514, 1516, 1530, 1557, 1572, 1580, 1680, 1768, 3002, 3026, 3041, 3062, 3065, 3073, 3090, 3111, 3120, 3131, 3134, 3206, 3508, 3509, 3637
Zero-point energy: 746.6 kJ/mol
Entropy at 298.15 K (vibrations below 60 cm^-1 counted as 60): 670.5 J/(mol K)
Rotational constants (GHz): 0.322, 0.212, 0.147

**C=CC[C@@H](N)C[SiH3], C5H13NSi**

20
C=CC[C@@H](N)C[SiH3] C5H13NSi
H 1.5949 -0.5029 0.9349
H 1.0288 1.4052 3.8565
H -1.3319 -1.3980 -0.8609
H -0.0398 -0.0690 3.5344
H 1.0745 -1.8904 -2.7266
C -0.7364 0.6028 0.9557
Si -0.0609 -0.9638 -2.9225
H 0.4571 0.2547 -3.5811
N 1.0178 -0.8841 0.1958
H -1.6807 0.1917 -1.5291
H -1.0384 -1.6101 -3.8201
H 0.5748 2.2438 1.6264
C 0.1252 1.3107 1.9528
C -0.8722 -0.5082 -1.2985
C 0.0565 0.1176 -0.2590
H -1.2147 -0.2619 1.4200
H 0.5441 0.9961 -0.7086
H -1.5209 1.2772 0.6043
H 1.6337 -1.1706 -0.5535
C 0.3883 0.8591 3.1790

Vibrational wavenumbers, cm⁻¹: 66, 79, 98, 143, 158, 246, 286, 332, 424, 437, 458, 526, 605, 670, 762, 817, 863, 901, 942, 946, 951, 968, 973, 988, 1018, 1027, 1096, 1136, 1193, 1213, 1256, 1291, 1309, 1331, 1388, 1412, 1443, 1455, 1482, 1655, 1692, 2239, 2240, 2253, 2938, 3024, 3031, 3078, 3086, 3135, 3146, 3236, 3500, 3588
Zero-point energy: 445.8 kJ/mol
Entropy at 298.15 K (vibrations below 60 cm^-1 counted as 60): 402.5 J/(mol K)
Rotational constants (GHz): 6.437, 0.857, 0.806

**O=Cc1cncc(S)c1, C6H5NOS**

14
O=Cc1cncc(S)c1 C6H5NOS
C -0.7663 -1.3900 -0.7437
H -1.5087 1.7378 -1.1749
C -0.9833 0.8747 -0.7839
H 1.5315 0.0317 1.3088
H -1.1187 -2.3488 -1.1055
C 0.4574 2.3945 0.5493
H 0.3752 -3.6525 0.0718
C 0.0610 1.0374 0.1180
C 0.2989 -1.3357 0.1667
S 1.1097 -2.7765 0.7649
H -0.1183 3.2183 0.0939
C 0.7178 -0.0889 0.6059
N -1.3988 -0.3197 -1.2135
O 1.3426 2.6175 1.3422

Vibrational wavenumbers, cm⁻¹: 110, 130, 153, 168, 240, 302, 418, 441, 444, 498, 652, 710, 711, 895, 922, 952, 955, 961, 1021, 1040, 1124, 1173, 1253, 1265, 1338, 1415, 1454, 1476, 1607, 1627, 1757, 2713, 2948, 3162, 3168, 3192
Zero-point energy: 253.6 kJ/mol
Entropy at 298.15 K (vibrations below 60 cm^-1 counted as 60): 376.9 J/(mol K)
Rotational constants (GHz): 2.404, 0.975, 0.694